**Bond strengths of CSc1nsc(C#N)n1, computed (isolated molecules, 298.15 K, machine-learned potential, ±2 kJ/mol)**

| bond | radicals formed | bond dissociation enthalpy (kJ/mol) |
| --- | --- | --- |
| C-C | CSc1n[c]sn1 + [C]#N | 531 |
| C-H | [CH2]Sc1nsc(C#N)n1 + hydrogen atom, [H] | 401 |
| C-S | C[S] + N#Cc1n[c]ns1 | 381 |
| C-S | methyl radical, [CH3] + N#Cc1nc([S])ns1 | 321 |